**Spring of single atoms of H, O and Si, Si9H8O8, calculated**

Start (Å):
Si 2.21 -0.07 -0.04
O 1.61 1.26 0.36
H 0.54 2.02 0.52
Si -0.71 2.10 0.91
O -1.77 1.13 1.14
H -2.03 -0.21 1.52
Si -1.60 -1.48 1.72
O -0.45 -2.08 2.04
H 0.95 -1.80 2.35
Si 1.93 -1.06 2.63
O 2.07 0.45 2.91
H 1.43 1.59 3.18
Si 0.21 2.06 3.46
O -1.08 1.86 3.78
H -2.07 0.84 3.96
Si -2.10 -0.58 4.26
O -1.33 -1.65 4.68
H 0.01 -2.20 4.95
Si 1.31 -1.67 5.16
O 1.96 -0.61 5.53
H 2.06 0.76 5.76
Si 1.22 1.79 6.09
O -0.13 2.12 6.43
H -1.39 1.56 6.78
Si -2.12 0.51 6.93

Relaxed: Si9H8O8
Energy released: 40.5 eV, ±2%